Heats of reaction, calculated (isolated molecules, 298.15 K, ±0.03 eV)

reaction	type	ΔH (eV)
O=[N+]([O-])c1ccccc1-c1c[nH]c2cc(Cl)ccc12 + water, O → Clc1ccc2c(-c3ccccc3)c[nH]c2c1 + nitric acid, O[N+](=O)[O-]	reverse of the nitration of the aromatic ring with nitric acid	1.151
O=[N+]([O-])c1cc(Cl)cc2[nH]cc(-c3ccccc3)c12 + water, O → Clc1ccc2c(-c3ccccc3)c[nH]c2c1 + nitric acid, O[N+](=O)[O-]	reverse of the nitration of the aromatic ring with nitric acid	1.099
O=S(=O)(CCl)c1cc(F)ccn1 + hydrogen chloride, Cl → CS(=O)(=O)c1cc(F)ccn1 + chlorine, ClCl	reverse of the chlorination of a saturated carbon	1.000
CS(=O)(=O)c1cc(F)c(Cl)cn1 + hydrogen chloride, Cl → CS(=O)(=O)c1cc(F)ccn1 + chlorine, ClCl	reverse of the chlorination of the aromatic ring	1.093
CC(Nc1cc(Cl)co1)C(=O)O + hydrogen chloride, Cl → CC(Nc1ccco1)C(=O)O + chlorine, ClCl	reverse of the chlorination of the aromatic ring	1.151
CC(Cl)(Nc1ccco1)C(=O)O + hydrogen chloride, Cl → CC(Nc1ccco1)C(=O)O + chlorine, ClCl	reverse of the chlorination of a saturated carbon	1.301